Geometry, computed (gas phase, Å, at the energy minimum)

20
C7H10O3
C -1.7134 0.4610 1.9075
C -0.8468 0.8721 0.7536
C 0.7939 -0.5579 -1.4370
H -2.0070 -0.5821 1.9441
H -2.7065 0.9416 3.7046
H -1.8235 2.3340 2.8684
C 1.2495 -0.3309 -0.0666
H -1.2677 0.5645 -0.1989
H 1.2466 -0.5865 -4.0304
H 0.4873 -2.1058 -3.5346
O -0.2527 -0.2192 -1.9452
O 1.7371 -1.2379 -2.1215
H 0.4351 0.7458 2.7208
C 1.3966 -1.5128 -3.4815
H 2.2350 -0.6924 0.1847
H 2.2378 -2.0647 -3.8849
C 0.5319 0.2871 0.8862
H -0.7462 1.9608 0.7453
C -2.0947 1.2857 2.8836
O 1.1077 0.4379 2.1019

Structure: C=CC/C(O)=C\C(=O)OC

24
C9H11NO3
H -0.3667 -1.9770 -0.0772
H 1.1478 -0.5477 0.5205
H 2.1376 -0.7432 2.9940
C 1.3645 0.9635 1.9518
H -1.5028 -3.2056 -1.8800
N 0.6250 0.1705 0.9963
H 3.6404 0.4707 0.9593
O 1.9298 2.1145 1.3646
H -3.1591 0.4612 -3.3480
C -0.9555 -1.4347 -0.8039
O 3.3371 -0.3128 1.4273
C -2.5424 -0.0690 -2.6364
C -1.8979 0.6287 -1.6244
H -2.0035 1.6990 -1.5235
H 0.6821 1.2471 2.7546
H 1.1840 2.6274 1.0300
C 2.5147 0.1416 2.4859
C -1.6063 -2.1320 -1.8149
O -0.7917 1.8865 0.6394
H -2.8998 -1.9928 -3.5204
H 3.0761 0.7500 3.1963
C -2.3958 -1.4496 -2.7337
C -0.4226 0.7539 0.3516
C -1.0949 -0.0501 -0.7092

Structure: O=C(N[C@H](O)CO)c1ccccc1

17
C5H8ClF3
H 0.4111 -0.5220 -1.8545
H 1.7202 -0.5886 -0.6762
H -1.8971 1.8428 1.1358
C 0.5458 -2.3235 -0.7821
Cl -0.4606 2.0761 -1.3894
C 0.6700 -0.8285 -0.8431
F -0.7071 -2.7326 -1.0216
F 0.8911 -2.8081 0.4202
C -0.8374 2.0426 1.2859
C -0.2154 -0.1327 0.1784
H -1.2650 -0.3502 -0.0220
F 1.3351 -2.9163 -1.6848
H -0.6828 3.1184 1.2772
C -0.0167 1.3708 0.2076
H -0.5439 1.6553 2.2620
H 1.0396 1.6059 0.3289
H 0.0132 -0.5094 1.1778

Structure: C[C@H](Cl)CCC(F)(F)F